Isomers of C8H11F3O2 (computed, isolated molecules, 298.15 K, from a machine-learned potential, ±0.01 eV):

isomer: ΔH relative to the lowest isomer listed (eV)
C=CO[C@@H](/C=C/CCO)C(F)(F)F: 0.000
C=CO[C@@H](/C=C\CCO)C(F)(F)F: 0.048